**Proton affinities of CC(=O)Nc1nc(S)cs1, computed (gas phase, 298.15 K, ±0.5 kcal/mol)**

ion formed	atom	proton affinity (kcal/mol)
CC(=O)Nc1[nH+]c(S)cs1	N	221.1
CC(=[OH+])Nc1nc(S)cs1	O	203.3
CC(=O)Nc1nc([SH2+])cs1	S	191.5